Computed positions (Å), relaxed molecules. Atoms in the order of the SMILES, hydrogens last

atom x y z
C1 1.91 1.42 2.65
C2 1.59 0.32 2.27
C3 1.23 -1.01 1.79
C4 2.15 -1.47 0.65
C5 1.91 -2.94 0.36
C6 0.45 -3.28 0.33
C7 -0.51 -2.47 0.77
C8 -0.25 -1.11 1.37
C9 -0.70 0.01 0.45
C10 -1.21 1.19 1.00
C11 -1.60 2.25 0.20
C12 -1.48 2.15 -1.19
O13 -1.88 3.24 -1.90
C14 -1.73 3.18 -3.30
C15 -0.98 0.98 -1.76
C16 -0.60 -0.07 -0.93
H17 2.18 2.39 2.98
H18 1.37 -1.71 2.63
H19 1.93 -0.86 -0.23
H20 3.19 -1.29 0.92
H21 2.41 -3.56 1.12
H22 2.37 -3.22 -0.59
H23 0.17 -4.25 -0.07
H24 -1.55 -2.77 0.69
H25 -0.85 -1.03 2.28
H26 -1.30 1.28 2.08
H27 -1.99 3.16 0.62
H28 -0.69 3.04 -3.58
H29 -2.08 4.14 -3.68
H30 -2.33 2.38 -3.73
H31 -0.89 0.88 -2.83
H32 -0.24 -0.99 -1.38

SMILES: C#C[C@@H]1CCC=C[C@@H]1c1ccc(OC)cc1

---

atom x y z
C1 0.43 1.22 -2.38
C2 0.64 0.65 -1.01
O3 1.73 0.48 -0.52
C4 -0.63 0.30 -0.24
C5 -0.32 -0.56 0.93
N6 -0.15 -0.18 2.14
O7 -0.29 1.18 2.30
C8 -0.14 -2.03 0.69
O9 -0.30 -2.51 -0.40
O10 0.20 -2.76 1.75
H11 1.37 1.58 -2.78
H12 -0.30 2.03 -2.36
H13 0.03 0.44 -3.03
H14 -1.32 -0.22 -0.91
H15 -1.10 1.23 0.08
H16 -0.12 1.30 3.24
H17 0.28 -2.15 2.51

SMILES: CC(=O)C/C(=N\O)C(=O)O

---

atom x y z
C1 -0.02 -1.92 -0.38
C2 -0.83 -0.92 -0.03
C3 -0.46 0.51 -0.15
N4 0.91 0.81 -0.61
C5 0.53 1.13 0.75
Cl6 0.34 2.81 1.20
H7 0.96 -1.72 -0.79
H8 -0.32 -2.95 -0.25
H9 -1.81 -1.13 0.38
H10 -1.24 1.18 -0.48
H11 0.92 1.65 -1.17
H12 1.01 0.55 1.53

SMILES: C=C[C@@H]1N[C@H]1Cl

---

atom x y z
O1 -2.23 -1.56 -1.71
C2 -2.19 -0.51 -2.30
C3 -1.29 0.62 -1.90
N4 -0.51 0.25 -0.75
C5 0.38 1.11 -0.22
O6 0.59 2.23 -0.67
C7 1.15 0.64 0.99
O8 0.75 -0.69 1.33
C9 1.39 -1.22 2.39
F10 2.71 -1.30 2.19
F11 1.21 -0.51 3.50
F12 0.92 -2.44 2.59
H13 -2.82 -0.32 -3.18
H14 -1.90 1.51 -1.71
H15 -0.65 0.88 -2.75
H16 -0.65 -0.66 -0.35
H17 0.95 1.32 1.81
H18 2.21 0.66 0.74

SMILES: O=CCNC(=O)COC(F)(F)F

---

atom x y z
C1 0.93 -2.59 -4.65
O2 -0.09 -2.10 -3.79
N3 0.51 -1.51 -2.68
C4 -0.37 -1.04 -1.88
C5 0.06 -0.38 -0.66
C6 -0.80 0.16 0.23
Si7 -0.29 1.01 1.80
C8 -1.11 0.15 3.25
C9 -0.85 2.79 1.74
C10 1.57 0.93 1.97
H11 0.40 -3.04 -5.48
H12 1.56 -1.77 -5.00
H13 1.53 -3.33 -4.13
H14 -1.43 -1.12 -2.11
H15 1.13 -0.35 -0.50
H16 -1.86 0.08 -0.01
H17 -2.20 0.15 3.13
H18 -0.87 0.65 4.18
H19 -0.78 -0.89 3.33
H20 -0.36 3.33 0.93
H21 -1.93 2.86 1.59
H22 -0.62 3.30 2.68
H23 2.07 1.42 1.14
H24 1.89 1.42 2.90
H25 1.92 -0.11 2.01

SMILES: CO/N=C/C=C/[Si](C)(C)C

---

atom x y z
O1 -1.93 1.05 0.55
C2 -1.70 0.29 1.45
O3 -2.05 0.51 2.73
C4 -1.00 -1.04 1.33
O5 -0.58 -1.28 0.00
C6 0.47 -0.54 -0.37
O7 1.08 0.22 0.34
O8 0.73 -0.80 -1.65
C9 1.82 -0.04 -2.19
S10 1.38 1.66 -2.59
H11 -2.51 1.36 2.76
H12 -0.16 -1.07 2.02
H13 -1.70 -1.83 1.57
H14 2.07 -0.53 -3.11
H15 2.65 -0.06 -1.49
H16 1.42 2.10 -1.33

SMILES: O=C(O)COC(=O)OCS

---

atom x y z
C1 0.10 0.03 -2.44
C2 0.10 -0.40 -1.32
C3 0.16 -0.91 0.05
C4 1.59 -0.80 0.57
O5 2.19 -1.72 1.05
C6 -0.73 -0.19 1.04
C7 -1.16 1.08 0.98
O8 -0.98 1.98 -0.01
H9 0.09 0.40 -3.44
H10 -0.10 -1.97 0.05
H11 2.02 0.21 0.50
H12 -0.98 -0.74 1.93
H13 -1.75 1.48 1.79
H14 -0.56 1.56 -0.76

SMILES: C#C[C@@H](C=O)/C=C\O

---

atom x y z
N1 -2.84 -0.24 -0.63
C2 -2.10 -1.12 -0.49
C3 -1.26 -2.27 -0.34
C4 0.07 -2.26 -0.18
C5 0.94 -1.06 -0.12
O6 2.14 -1.12 -0.24
O7 0.25 0.07 0.06
C8 1.03 1.26 0.09
C9 0.07 2.36 0.47
F10 0.72 3.55 0.34
F11 -0.29 2.22 1.77
H12 -1.78 -3.22 -0.40
H13 0.60 -3.20 -0.12
H14 1.45 1.46 -0.90
H15 1.83 1.19 0.82
H16 -0.83 2.38 -0.13

SMILES: N#C/C=C\C(=O)OCC(F)F